Isomers (computed, isolated molecules, 298.15 K, ±0.012 eV):

C8H12O3:

| isomer | ΔH relative to the lowest isomer listed (eV) |
| --- | --- |
| CC(=O)C[C@@H]1C(=O)OC[C@H]1C | 0.000 |
| CC(=O)C[C@@H]1C(=O)OC[C@@H]1C | 0.011 |

C7H12ClNO2:

| isomer | ΔH relative to the lowest isomer listed (eV) |
| --- | --- |
| O=C(O)C[C@@H](Cl)[C@@H]1CCCN1 | 0.000 |
| O=C(O)C[C@@H](Cl)[C@H]1CCCN1 | 0.014 |

C13H11N5O:

| isomer | ΔH relative to the lowest isomer listed (eV) |
| --- | --- |
| C#CC/C=C/N(C(=O)c1cccnc1)c1cnn[nH]1 | 0.000 |
| C#CC/C=C\N(C(=O)c1cccnc1)c1cnn[nH]1 | 0.015 |

C9H12ClN5O2S:

| isomer | ΔH relative to the lowest isomer listed (eV) |
| --- | --- |
| COC(=O)[C@@H]1CCC[C@@H](/N=N/c2snnc2Cl)N1 | 0.000 |
| COC(=O)[C@@H]1CCC[C@H](/N=N/c2snnc2Cl)N1 | 0.054 |

C10H16N4O4:

| isomer | ΔH relative to the lowest isomer listed (eV) |
| --- | --- |
| CO[C@@](O)(NC[C@@H]1Oc2ocnc21)N1CCNC1 | 0.000 |
| CO[C@@](O)(NC[C@H]1Oc2ocnc21)N1CCNC1 | 0.043 |

C4H4N2O2:

| isomer | ΔH relative to the lowest isomer listed (eV) |
| --- | --- |
| O=C(O)c1cnc[nH]1 | 0.000 |
| O=C(O)n1ccnc1 | 0.202 |
| Oc1cnc(O)nc1 | 0.676 |
| O=Cc1c[nH]c(O)n1 | 0.735 |
| N#C[C@@H]1CN1C(=O)O | 1.632 |
| C=NOC(=O)CC#N | 2.694 |
| c1onc2c1NCO2 | 3.447 |
| O=[N+]([O-])c1ccc[nH]1 | 3.514 |